# Reaction enthalpies from bond strengths (computed, gas phase, 298.15 K, bond dissociation enthalpies in kJ/mol, from a machine-learned potential, ±2 kJ/mol)

COC(=O)C=CC=NCC(=O)O + BrBr → O=C(O)CBr + COC(=O)C=CC=NBr; broken C-N in COC(=O)C=CC=NCC(=O)O 297, Br-Br in BrBr 192; formed C-Br in O=C(O)CBr 260, N-Br in COC(=O)C=CC=NBr 188; ΔH 489 - 448 = 41 kJ/mol

COC(=O)N=CC=CC(C)=O + Br → CC(=O)Br + C=CC=NC(=O)OC; broken C-C in COC(=O)N=CC=CC(C)=O 402, Br-H in Br 365; formed C-Br in CC(=O)Br 290, C-H in C=CC=NC(=O)OC 469; ΔH 767 - 759 = 8 kJ/mol

COC=CC=NC#N + O → CO + N#CN=CC=CO; broken C-O in COC=CC=NC#N 265, O-H in O 496; formed C-O in CO 384, O-H in N#CN=CC=CO 373; ΔH 761 - 757 = 4 kJ/mol

COC=CC=NC(=O)OC + Br → COC(=O)N=CC=CBr + CO; broken C-O in COC=CC=NC(=O)OC 439, Br-H in Br 365; formed C-Br in COC(=O)N=CC=CBr 338, O-H in CO 438; ΔH 804 - 776 = 28 kJ/mol

COCC=CC=N + N → CON + CC=CC=N; broken O-C in COCC=CC=N 279, N-H in N 449; formed O-N in CON 231, C-H in CC=CC=N 352; ΔH 728 - 583 = 145 kJ/mol

COCC=CC=NCCl + S → COCC=CS + C=NCCl; broken C-C in COCC=CC=NCCl 448, S-H in S 380; formed C-S in COCC=CS 364, C-H in C=NCCl 411; ΔH 828 - 775 = 53 kJ/mol